Calculated positions (Å) and forces (kJ/mol/Å, ±0.9), distorted molecules. Atoms in the order of the SMILES, hydrogens last

CP(C)CC(=O)OCCF:

Energy above the relaxed shape: 123.8 kJ/mol

Positions:
C1 1.531 1.664 -1.307
P2 1.271 0.087 -2.062
C3 -0.544 -0.002 -2.090
C4 1.592 -1.141 -0.607
C5 0.867 -0.658 0.690
O6 1.215 0.074 1.518
O7 -0.322 -1.288 0.859
C8 -1.070 -1.064 1.926
C9 -1.897 0.232 1.863
F10 -2.825 0.117 0.855
H11 2.575 1.788 -1.076
H12 0.964 1.892 -0.437
H13 1.336 2.447 -2.093
H14 -0.898 0.671 -2.882
H15 -0.861 -0.980 -2.201
H16 -1.033 0.371 -1.115
H17 2.660 -0.931 -0.393
H18 1.343 -2.085 -0.806
H19 -1.772 -1.842 2.118
H20 -0.435 -0.924 2.849
H21 -2.437 0.513 2.684
H22 -1.241 1.073 1.466

Forces:
C1 44.1 167.3 -93.8
P2 -13.7 -210.5 -3.1
C3 -44.6 288.5 165.9
C4 80.7 597.2 202.2
C5 -104.5 -306.7 -243.6
O6 214.6 303.9 220.7
O7 76.7 -172.5 -388.2
C8 -105.3 261.2 449.8
C9 267.0 48.8 -354.2
F10 -92.0 -44.8 -75.9
H11 46.7 -2.4 19.3
H12 -57.7 10.1 70.9
H13 -2.5 -71.6 67.8
H14 -7.4 -43.3 4.0
H15 -66.4 -184.0 -59.9
H16 77.8 -45.6 -129.9
H17 -47.0 -71.0 -13.8
H18 -73.8 -353.8 -99.3
H19 -20.4 -92.3 -23.7
H20 -46.3 -33.5 -69.3
H21 -79.3 38.1 245.0
H22 -46.9 -83.3 108.9

CCCOCOCc1ccc(C)cc1:

Energy above the relaxed shape: 178.5 kJ/mol

Positions:
C1 2.768 2.044 -2.230
C2 1.669 3.095 -2.309
C3 0.762 3.117 -1.213
O4 0.017 1.854 -1.187
C5 -0.832 1.834 -0.046
O6 -0.207 1.718 1.155
C7 0.748 0.513 1.315
C8 -0.111 -0.681 1.218
C9 -1.075 -1.076 2.076
C10 -1.768 -2.220 2.073
C11 -1.579 -3.191 1.128
C12 -2.383 -4.406 1.087
C13 -0.584 -2.926 0.141
C14 0.182 -1.659 0.246
H15 3.323 2.084 -1.386
H16 2.202 1.055 -2.184
H17 3.372 1.953 -3.195
H18 1.074 2.954 -3.228
H19 2.147 4.043 -2.449
H20 1.311 3.163 -0.312
H21 0.135 3.953 -1.193
H22 -1.415 2.696 0.075
H23 -1.506 0.941 -0.178
H24 1.349 0.526 0.419
H25 1.250 0.655 2.246
H26 -1.245 -0.257 2.935
H27 -2.497 -2.379 2.795
H28 -2.565 -4.779 2.072
H29 -3.318 -4.283 0.541
H30 -1.806 -5.239 0.555
H31 -0.360 -3.616 -0.666
H32 0.946 -1.536 -0.476

Forces:
C1 -267.1 -240.2 -370.6
C2 140.1 -16.7 -309.1
C3 -71.0 -210.4 175.8
O4 -25.3 134.6 61.6
C5 -29.3 -287.8 -107.8
O6 258.0 -68.1 192.6
C7 -290.0 170.4 -167.9
C8 174.1 -264.9 -190.2
C9 -39.4 469.1 411.3
C10 -43.3 -84.6 -32.9
C11 187.2 58.1 -226.4
C12 56.7 -215.0 -123.8
C13 59.0 247.3 143.9
C14 -196.9 -222.2 -10.9
H15 194.9 44.4 236.5
H16 83.5 91.6 1.7
H17 -55.1 46.0 144.6
H18 32.9 -12.1 12.5
H19 9.9 83.1 16.2
H20 65.0 5.0 128.8
H21 -138.1 109.4 -31.8
H22 -79.9 143.1 -28.3
H23 49.8 71.7 -34.1
H24 72.8 15.7 17.2
H25 24.9 21.6 38.5
H26 -6.0 -199.4 -165.9
H27 -111.3 -21.1 126.4
H28 -39.9 -15.7 60.0
H29 -5.0 5.5 14.7
H30 -76.2 104.2 56.6
H31 -1.3 2.2 16.3
H32 66.3 35.1 -55.6